## Computed proton affinities of Oc1nc[nH]n1 (gas phase, 298.15 K, ±0.4 kcal/mol)

ion formed,atom,proton affinity (kcal/mol)
Oc1n[nH]c[nH+]1,N,213.1
Oc1nc[nH][nH+]1,N,206.0
[OH2+]c1nc[nH]n1,O,168.2